Calculated conformers (isolated molecules, atoms numbered as in the SMILES, hydrogens last, machine-learned potential, ±0.4 kJ/mol)

O=CC(=O)CC(=O)c1ccc(C(F)(F)F)cc1

conformer: shape, ΔE (kJ/mol)
1: O1-C2-C3-O4 -164°; C2-C3-C5-C6 70°; C3-C5-C6-O7 5°; C5-C6-C8-C9 177°; C10-C11-C12-F13 47°, 0.00
2: O1-C2-C3-O4 -162°; C2-C3-C5-C6 69°; C3-C5-C6-O7 4°; C5-C6-C8-C9 180°; C10-C11-C12-F13 -26°, 0.08
3: O1-C2-C3-O4 -163°; C2-C3-C5-C6 71°; C3-C5-C6-O7 2°; C5-C6-C8-C9 0°; C10-C11-C12-F13 178°, 0.23
4: O1-C2-C3-O4 170°; C2-C3-C5-C6 157°; C3-C5-C6-O7 113°; C5-C6-C8-C9 171°; C10-C11-C12-F13 -18°, 6.70

O=CC(=O)CC(=O)c1cccs1

1: O1-C2-C3-O4 -163°; C2-C3-C5-C6 68°; C3-C5-C6-O7 7°; C5-C6-C8-C9 1°, 0.00
2: O1-C2-C3-O4 163°; C2-C3-C5-C6 -69°; C3-C5-C6-O7 -6°; C5-C6-C8-C9 178°, 3.13

O=CCC(=O)C1CC1

1: O1-C2-C3-C4 130°; C2-C3-C4-O5 0°; C3-C4-C6-C7 147°, 0.00
2: O1-C2-C3-C4 -136°; C2-C3-C4-O5 -12°; C3-C4-C6-C7 147°, 0.37
3: O1-C2-C3-C4 -138°; C2-C3-C4-O5 -46°; C3-C4-C6-C7 148°, 0.68
4: O1-C2-C3-C4 -2°; C2-C3-C4-O5 -115°; C3-C4-C6-C7 -152°, 1.95

O=CCC(=O)c1ccccc1

1: O1-C2-C3-C4 117°; C2-C3-C4-O5 94°; C3-C4-C6-C7 9°, 0.00
2: O1-C2-C3-C4 -129°; C2-C3-C4-O5 2°; C3-C4-C6-C7 0°, 1.96